Bond dissociation enthalpies (computed, isolated molecules, 298.15 K, machine-learned potential, ±1.8 kJ/mol)

CCCC#CCBr:

bond: radicals formed; bond dissociation enthalpy (kJ/mol)
C-Br: [CH2]C#CCCC + [Br]; 239.4
C-C: [CH2]C + [CH2]C#CCBr; 325.9
C-H: CCCC#C[CH]Br + [H]; 368.5
C-H: CC[CH]C#CCBr + [H]; 370.7
C-C: [CH3] + [CH2]CC#CCBr; 380.6
C-H: C[CH]CC#CCBr + [H]; 418.6
C-H: [CH2]CCC#CCBr + [H]; 426.2
C-C: [C]#CCCC + [CH2]Br; 510.4
C-C: [CH2]CC + [C]#CCBr; 528.6

C=CCB(C)C:

C-H: C=C[CH]B(C)C + [H]; 337.2
C-B: [CH2]C=C + C[B]C; 366.2
C-C: [CH]=C + [CH2]B(C)C; 393.0
C-H: [CH2]B(C)CC=C + [H]; 403.0
C-B: C=CC[B]C + [CH3]; 434.9
C-H: C=[C]CB(C)C + [H]; 447.3
C-H: [CH]=CCB(C)C + [H]; 464.8

N#CCNC(=O)CCN:

C-C: [CH2]C(=O)NCC#N + [CH2]N; 346.1
C-H: N#C[CH]NC(=O)CCN + [H]; 350.3
C-N: [CH2]C#N + [NH]C(=O)CCN; 365.9
C-N: [CH2]CC(=O)NCC#N + [NH2]; 372.9
C-H: N#CCNC(=O)C[CH]N + [H]; 388.3
C-C: N#CCN[C]=O + [CH2]CN; 390.0
C-H: N#CCNC(=O)[CH]CN + [H]; 403.2
C-N: N#CC[NH] + NCC[C]=O; 415.0
N-H: N#CCNC(=O)CC[NH] + [H]; 420.9
C-C: [C]#N + [CH2]NC(=O)CCN; 463.0
N-H: N#CC[N]C(=O)CCN + [H]; 463.2